Proton affinities of CSCCCCSC, computed (gas phase, 298.15 K, from a machine-learned potential, ±1.9 kJ/mol)

ion formed,atom,proton affinity (kJ/mol)
CSCCCC[SH+]C,S,877